## Calculated acidities (gas phase, 298.15 K, from a machine-learned potential, ±0.5 kcal/mol)

### C=CCC1CCC(C(N)=O)CC1

ion formed: atom | deprotonation enthalpy (kcal/mol)
C=CCC1CCC(C([NH-])=O)CC1: N | 358.5
C=CCC1CC[C-](C(N)=O)CC1: C | 374.1

### CN(C)c1c[nH]cn1

CN(C)c1c[n-]cn1: N | 350.0

### CC=CC(=O)CC(=O)OC

CC=CC(=O)[CH-]C(=O)OC: C | 341.9

### [N-]=[N+]=NC[N+](=O)[O-]

[N-]=[N+]=N[CH-][N+](=O)[O-]: C | 343.7

### CC(=O)C1CCC(OC(F)(F)F)C1

[CH2-]C(=O)C1CCC(OC(F)(F)F)C1: C | 358.1
CC(=O)[C-]1CCC(OC(F)(F)F)C1: C | 360.1

### O=CCC=CC(=O)CBr

O=C[CH-]C=CC(=O)CBr: C | 328.3
O=CCC=CC(=O)[CH-]Br: C | 344.7

### CC(=O)CO

[CH2-]C(=O)CO: C | 359.3
CC(=O)[CH-]O: C | 363.1
CC(=O)C[O-]: O | 368.9

### C#CC1CCC(=O)C(C(=O)O)C1

C#CC1CCC(=O)[C-](C(=O)O)C1: C | 327.1
C#CC1CCC(=O)C(C(=O)[O-])C1: O | 332.4
[C-]#CC1CCC(=O)C(C(=O)O)C1: C | 363.9

### COc1ccc(CC(C#N)C2CC2)cc1

COc1ccc(C[C-](C#N)C2CC2)cc1: C | 368.6

### CC(=O)CC=C=CCCc1ccccc1

CC(=O)[CH-]C=C=CCCc1ccccc1: C | 351.7
[CH2-]C(=O)CC=C=CCCc1ccccc1: C | 364.5

### NCC1Cc2[nH]ccc21

NCC1Cc2[n-]ccc21: N | 353.1
[NH-]CC1Cc2[nH]ccc21: N | 395.3